## Heats of reaction, calculated (isolated molecules, 298.15 K, ±3 kJ/mol)

reaction: type, heat of reaction (kJ/mol), Gibbs energy of reaction (kJ/mol)
O=CCC(O)CO + hydrogen chloride (Cl) -> O=CCC(O)CCl + water (O): reverse of the exchange of chlorine for hydroxyl, -19.0, -21.9
OC(O)CC(O)CCl -> O=CCC(O)CCl + water (O): reverse of the hydration of the carbonyl group, 32.5, -17.2
O=CCC(=O)CCl + hydrogen ([H][H]) -> O=CCC(O)CCl: reverse of the loss of hydrogen from the alcohol, -83.8, -44.0
COC(O)CC(O)CCl -> O=CCC(O)CCl + methanol (CO): reverse of the addition of methanol to the carbonyl group, 56.4, 2.3
O=CCC=CCl + water (O) -> O=CCC(O)CCl: reverse of the loss of water, -54.6, -5.1
O=CCC(O)C(Cl)Cl + hydrogen chloride (Cl) -> O=CCC(O)CCl + chlorine (ClCl): reverse of the chlorination of a saturated carbon, 109.4, 106.3
O=CC=CCCl + water (O) -> O=CCC(O)CCl: reverse of the loss of water, -47.2, 2.4
CN=CCC(O)CCl + water (O) -> O=CCC(O)CCl + methylamine (CN): reverse of the imine formation with methylamine, 27.4, 21.3
C=CC(Cl)C(C)NC(C)=O + hydrogen chloride (Cl) -> C=CCC(C)NC(C)=O + chlorine (ClCl): reverse of the chlorination of a saturated carbon, 128.2, 125.6
CC(=O)NC(C)CCCO -> C=CCC(C)NC(C)=O + water (O): reverse of the addition of water to the C=C bond, 48.1, -5.1
C=CCC(C)N + acetic acid (CC(=O)O) -> C=CCC(C)NC(C)=O + water (O): reverse of the hydrolysis of the C(=O)-N bond, -23.2, -18.1
CC(=O)NC(C)CC(C)O -> C=CCC(C)NC(C)=O + water (O): reverse of the addition of water to the C=C bond, 69.5, 17.3
1-butene (C=CCC) + CCNC(C)=O -> C=CCC(C)NC(C)=O + methane (C): reverse of the exchange of groups with methane, -25.7, -14.4
ethylene (C=C) + CCC(C)NC(C)=O -> C=CCC(C)NC(C)=O + methane (C): reverse of the exchange of groups with methane, -23.3, -18.8
CC(=O)NC(C)CCCCl -> C=CCC(C)NC(C)=O + hydrogen chloride (Cl): reverse of the addition of hydrogen chloride to the C=C bond, 60.8, 16.0
CC(=O)NC(C)CC(C)Br -> C=CCC(C)NC(C)=O + hydrogen bromide (Br): reverse of the addition of hydrogen bromide to the C=C bond, 82.6, 35.9
C#Cc1c[nH]c(N(C)CCl)n1 + hydrogen chloride (Cl) -> C#Cc1c[nH]c(N(C)C)n1 + chlorine (ClCl): reverse of the chlorination of a saturated carbon, 138.0, 134.8
C#Cc1nc(N(C)C)[nH]c1[N+](=O)[O-] + water (O) -> C#Cc1c[nH]c(N(C)C)n1 + nitric acid (O[N+](=O)[O-]): reverse of the nitration of the aromatic ring with nitric acid, 121.9, 116.9
C=Cc1c[nH]c(N(C)C)n1 -> C#Cc1c[nH]c(N(C)C)n1 + hydrogen ([H][H]): reverse of the hydrogenation of the C#C bond to C=C, 181.0, 143.3
C#Cc1nc(N(C)C)[nH]c1Cl + hydrogen chloride (Cl) -> C#Cc1c[nH]c(N(C)C)n1 + chlorine (ClCl): reverse of the chlorination of the aromatic ring, 109.3, 108.0
acetylene (C#C) + Cc1c[nH]c(N(C)C)n1 -> C#Cc1c[nH]c(N(C)C)n1 + methane (C): reverse of the exchange of groups with methane, -28.0, -26.9
COC(=O)C1NC(=O)C1(Cl)S(C)=O + hydrogen chloride (Cl) -> COC(=O)C1NC(=O)C1S(C)=O + chlorine (ClCl): reverse of the chlorination of a saturated carbon, 112.2, 109.1
CC1NC(=O)C1S(C)=O + methyl formate (COC=O) -> COC(=O)C1NC(=O)C1S(C)=O + methane (C): reverse of the exchange of groups with methane, -21.0, -12.9
methanol (CO) + CS(=O)C1C(=O)NC1C(=O)O -> COC(=O)C1NC(=O)C1S(C)=O + water (O): reverse of the hydrolysis of the C(=O)-O bond, -25.7, -20.8
CS(=O)C1C(=O)NC1C(=O)OCCl + hydrogen chloride (Cl) -> COC(=O)C1NC(=O)C1S(C)=O + chlorine (ClCl): reverse of the chlorination of a saturated carbon, 114.2, 106.8
O=[N+]([O-])c1cnc(Cl)[nH]1 + water (O) -> Clc1ncc[nH]1 + nitric acid (O[N+](=O)[O-]): reverse of the nitration of the aromatic ring with nitric acid, 111.9, 106.2
O=[N+]([O-])c1c[nH]c(Cl)n1 + water (O) -> Clc1ncc[nH]1 + nitric acid (O[N+](=O)[O-]): reverse of the nitration of the aromatic ring with nitric acid, 111.5, 106.4
Clc1cnc(Cl)[nH]1 + hydrogen chloride (Cl) -> Clc1ncc[nH]1 + chlorine (ClCl): reverse of the chlorination of the aromatic ring, 105.9, 104.5
Clc1c[nH]c(Cl)n1 + hydrogen chloride (Cl) -> Clc1ncc[nH]1 + chlorine (ClCl): reverse of the chlorination of the aromatic ring, 112.6, 110.8
CNC(=O)c1ccc(NC(C)=O)nn1 + water (O) -> CC(=O)Nc1ccc(C(=O)O)nn1 + methylamine (CN): reverse of the condensation of the acid with methylamine, 42.3, 40.9
ethane (CC) + O=CNc1ccc(C(=O)O)nn1 -> CC(=O)Nc1ccc(C(=O)O)nn1 + methane (C): reverse of the exchange of groups with methane, -39.9, -39.4
CC(=O)Nc1cccnn1 + carbon dioxide (O=C=O) -> CC(=O)Nc1ccc(C(=O)O)nn1: reverse of the loss of carbon dioxide, 15.6, 62.1
COC(=O)c1ccc(NC(C)=O)nn1 + water (O) -> CC(=O)Nc1ccc(C(=O)O)nn1 + methanol (CO): reverse of the esterification with methanol, 8.4, 4.4
CC(=O)Nc1nnc(C(=O)O)cc1Cl + hydrogen chloride (Cl) -> CC(=O)Nc1ccc(C(=O)O)nn1 + chlorine (ClCl): reverse of the chlorination of the aromatic ring, 90.3, 87.4
O=C(CCl)Nc1ccc(C(=O)O)nn1 + hydrogen chloride (Cl) -> CC(=O)Nc1ccc(C(=O)O)nn1 + chlorine (ClCl): reverse of the chlorination of a saturated carbon, 106.5, 101.5
CC(=O)Nc1cc([N+](=O)[O-])c(C(=O)O)nn1 + water (O) -> CC(=O)Nc1ccc(C(=O)O)nn1 + nitric acid (O[N+](=O)[O-]): reverse of the nitration of the aromatic ring with nitric acid, 73.1, 67.7
CC(=O)Nc1nnc(C(=O)O)cc1[N+](=O)[O-] + water (O) -> CC(=O)Nc1ccc(C(=O)O)nn1 + nitric acid (O[N+](=O)[O-]): reverse of the nitration of the aromatic ring with nitric acid, 75.3, 67.4
CC(O)(O)COc1cccc(Cl)c1 -> CC(=O)COc1cccc(Cl)c1 + water (O): reverse of the hydration of the carbonyl group, 29.2, -19.9
COC(C)(O)COc1cccc(Cl)c1 -> CC(=O)COc1cccc(Cl)c1 + methanol (CO): reverse of the addition of methanol to the carbonyl group, 41.3, -15.0
CC(O)COc1cccc(Cl)c1 -> CC(=O)COc1cccc(Cl)c1 + hydrogen ([H][H]): reverse of the hydrogenation of the C=O bond, 71.8, 35.0
CN=C(C)COc1cccc(Cl)c1 + water (O) -> CC(=O)COc1cccc(Cl)c1 + methylamine (CN): reverse of the imine formation with methylamine, 7.3, 3.8
O=C(CCl)COc1cccc(Cl)c1 + hydrogen chloride (Cl) -> CC(=O)COc1cccc(Cl)c1 + chlorine (ClCl): reverse of the chlorination of a saturated carbon, 99.6, 95.9
CC(=O)COc1cc(Cl)cc(Cl)c1 + hydrogen chloride (Cl) -> CC(=O)COc1cccc(Cl)c1 + chlorine (ClCl): reverse of the chlorination of the aromatic ring, 118.5, 116.5
CC(=O)C(Cl)Oc1cccc(Cl)c1 + hydrogen chloride (Cl) -> CC(=O)COc1cccc(Cl)c1 + chlorine (ClCl): reverse of the chlorination of a saturated carbon, 122.5, 121.5
CC(O)(C#N)COc1cccc(Cl)c1 -> CC(=O)COc1cccc(Cl)c1 + hydrogen cyanide (C#N): reverse of the addition of hydrogen cyanide to the carbonyl group, 51.2, 2.8
C=CC=CC=C + CCC#N -> C=CC=CC=CCC#N + methane (C): reverse of the exchange of groups with methane, -17.3, -11.7
C=CC=CCC(Br)CC#N -> C=CC=CC=CCC#N + hydrogen bromide (Br): reverse of the addition of hydrogen bromide to the C=C bond, 50.5, 3.6
1,3-butadiene (C=CC=C) + CC=CCC#N -> C=CC=CC=CCC#N + methane (C): reverse of the exchange of groups with methane, -38.4, -32.1
C=CC=CC=CCC(N)=O -> C=CC=CC=CCC#N + water (O): reverse of the addition of water to the C≡N bond, 71.0, 23.1
C=CCC(Cl)C=CCC#N -> C=CC=CC=CCC#N + hydrogen chloride (Cl): reverse of the addition of hydrogen chloride to the C=C bond, 22.8, -21.2
N#CCC=CC=CC1CC=CCC1 -> C=CC=CC=CCC#N + 1,3-butadiene (C=CC=C): reverse of the Diels-Alder reaction with 1,3-butadiene, 147.7, 85.8
C=CCCC=CCC#N -> C=CC=CC=CCC#N + hydrogen ([H][H]): reverse of the hydrogenation of the C=C bond, 82.1, 47.3
N#CCC=CC=CCCCl -> C=CC=CC=CCC#N + hydrogen chloride (Cl): reverse of the addition of hydrogen chloride to the C=C bond, 40.9, -3.5